Proton affinities of CCC(O)C(O)C=O (calculated, gas phase, 298.15 K, ±0.5 kcal/mol)

| ion formed | atom | proton affinity (kcal/mol) |
| --- | --- | --- |
| CCC([OH2+])C(O)C=O | O | 195.8 |
| CCC(O)C(O)C=[OH+] | O | 194.0 |
| CCC(O)C([OH2+])C=O | O | 193.5 |